**Electron affinities of radicals, calculated (gas phase, 298.15 K, from a machine-learned potential, ±0.018 eV)**

radical: anion | electron affinity (eV)
[NH]C1COOC1: [NH-]C1COOC1 | 1.347